**Electron affinities of radicals, calculated (gas phase, 298.15 K, machine-learned potential, ±0.5 kcal/mol)**

| radical | anion | electron affinity (kcal/mol) |
| --- | --- | --- |
| [NH]C1CC=CCC1 | [NH-]C1CC=CCC1 | 20.7 |
| CON1C[C]1C#N | CON1C[C-]1C#N | 50.4 |
| CCN1CC[C](C(C)=O)CC1=O | CCN1CC[C-](C(C)=O)CC1=O | 43.1 |
| [CH2]C(=O)C1CCN(CC)C(=O)C1 | [CH2-]C(=O)C1CCN(CC)C(=O)C1 | 51.3 |
| CCN1CCC(C(C)=O)[CH]C1=O | CCN1CCC(C(C)=O)[CH-]C1=O | 40.6 |